**Conformers of CC(=O)N/N=C/C=C/Br (calculated, gas phase, atoms numbered as in the SMILES, hydrogens last, from a machine-learned potential, ±0.1 kcal/mol)**

| conformer | shape | ΔE (kcal/mol) |
| --- | --- | --- |
| 1 | C1-C2-N4-N5 0°; C2-N4-N5-C6 180°; N5-C6-C7-C8 180° | 0.00 |
| 2 | C1-C2-N4-N5 -178°; C2-N4-N5-C6 -2°; N5-C6-C7-C8 180° | 1.44 |
| 3 | C1-C2-N4-N5 0°; C2-N4-N5-C6 -180°; N5-C6-C7-C8 0° | 2.58 |
| 4 | C1-C2-N4-N5 178°; C2-N4-N5-C6 4°; N5-C6-C7-C8 6° | 4.40 |
| 5 | C1-C2-N4-N5 -178°; C2-N4-N5-C6 179°; N5-C6-C7-C8 -180° | 4.41 |